# Computed proton affinity by substituent (isolated molecules, 298.15 K, ±2 kJ/mol)

substituent: molecule | product | proton affinity (kJ/mol)
bromo: NC(=O)C(N)C(=O)NCBr | NC(=O)C(N)C(=[OH+])NCBr | 879
chloro: NC(=O)C(N)C(=O)NCCl | NC(=O)C(N)C(=[OH+])NCCl | 890
hydroxy: NC(=O)C(N)C(=O)NCO | NC(=O)C(N)C(=[OH+])NCO | 895
carboxy: NC(=O)C(N)C(=O)NCC(=O)O | NC(=O)C(N)C(=[OH+])NCC(=O)O | 915
methoxycarbonyl: COC(=O)CNC(=O)C(N)C(N)=O | COC(=O)CNC(=[OH+])C(N)C(N)=O | 917
acetoxy: CC(=O)OCNC(=O)C(N)C(N)=O | CC(=O)OCNC(=[OH+])C(N)C(N)=O | 918
isopropyl: CC(C)CNC(=O)C(N)C(N)=O | CC(C)CNC(=[OH+])C(N)C(N)=O | 924
acetamido: CC(=O)NCNC(=O)C(N)C(N)=O | CC(=O)NCNC(=[OH+])C(N)C(N)=O | 944